A relaxed molecule, calculated positions (Å). Atoms in the order of the SMILES, hydrogens last

COc1ccc(/C=C(\C)O)cc1

24
COc1ccc(/C=C(\C)O)cc1
C -2.451 -3.359 0.636
O -2.715 -2.212 -0.146
C -1.804 -1.205 -0.086
C -2.085 -0.082 -0.868
C -1.217 0.992 -0.876
C -0.038 0.989 -0.113
C 0.853 2.157 -0.148
C 2.192 2.137 -0.198
C 3.079 0.946 -0.306
O 2.937 3.287 -0.193
C 0.209 -0.129 0.680
C -0.654 -1.225 0.696
H -3.273 -4.043 0.453
H -2.410 -3.115 1.699
H -1.512 -3.831 0.339
H -2.987 -0.079 -1.463
H -1.443 1.852 -1.491
H 0.366 3.129 -0.161
H 2.513 0.056 -0.563
H 3.827 1.136 -1.074
H 3.609 0.772 0.631
H 2.345 4.036 -0.093
H 1.080 -0.144 1.321
H -0.422 -2.069 1.327

Double bond: C7=C8
Aromatic bonds: C3:C4, C3:C12, C4:C5, C5:C6, C6:C11, C11:C12